Electron affinities of radicals, computed (gas phase, 298.15 K, ±0.5 kcal/mol):

radical: anion; electron affinity (kcal/mol)
- [C]#CCOC(=O)c1cccc(-c2ccccc2)c1: [C-]#CCOC(=O)c1cccc(-c2ccccc2)c1; 78.3
- [O]C(=O)c1cccc(O)c1: O=C([O-])c1cccc(O)c1; 85.1
- [O]c1cccc(C(=O)O)c1: O=C(O)c1cccc([O-])c1; 61.3